Reaction enthalpies from bond strengths (calculated, isolated molecules, 298.15 K, bond dissociation enthalpies in kcal/mol, ±0.6 kcal/mol):

N#Cc1ccc(CC(C(=O)O)C2CC2)cc1 + hydrogen fluoride (F) -> fluorocyclopropane (FC1CC1) + N#Cc1ccc(CCC(=O)O)cc1; broken C-C in N#Cc1ccc(CC(C(=O)O)C2CC2)cc1 93.0, F-H in hydrogen fluoride (F) 136.3; formed C-F in fluorocyclopropane (FC1CC1) 119.8, C-H in N#Cc1ccc(CCC(=O)O)cc1 94.5; ΔH 229.3 - 214.3 = 15.0 kcal/mol

NC(=O)CC(C(=O)O)C1CO1 + chloromethane (CCl) -> methane (C) + NC(=O)CC(C(=O)O)C1OC1Cl; broken H-C in NC(=O)CC(C(=O)O)C1CO1 104.1, C-Cl in chloromethane (CCl) 83.6; formed H-C in methane (C) 104.7, C-Cl in NC(=O)CC(C(=O)O)C1OC1Cl 88.2; ΔH 187.7 - 192.9 = -5.2 kcal/mol